Distorted molecules: calculated positions (Å) and forces (eV/Å, ±0.009); atoms in the order of the SMILES, hydrogens last

COCC(=N)OCOC(F)(F)F

Energy above the relaxed shape: 8.041 eV

C1: at (2.152, -0.514, 3.008); force (2.174, 5.636, -4.075)
O2: at (1.011, -0.104, 2.236); force (-2.946, -2.048, 4.217)
C3: at (0.845, 0.424, 1.017); force (22.578, -0.907, 4.742)
C4: at (-0.254, 0.443, 0.545); force (-19.577, 1.662, -9.788)
N5: at (-1.416, 0.109, 0.896); force (-0.284, -2.271, 6.795)
O6: at (-0.338, 0.980, -0.756); force (1.233, 1.123, -1.359)
C7: at (-1.611, 0.966, -1.600); force (-0.402, -3.531, 9.175)
O8: at (-1.762, -0.320, -1.983); force (0.377, -1.845, -2.389)
C9: at (-0.911, -0.771, -2.969); force (-12.850, 1.482, -5.962)
F10: at (-1.090, 0.131, -4.190); force (1.549, -1.283, 3.122)
F11: at (0.189, -0.967, -2.655); force (7.875, -1.673, 1.336)
F12: at (-1.643, -1.896, -3.583); force (2.544, 1.758, 2.214)
H13: at (1.818, -0.876, 3.985); force (0.410, 0.094, -0.637)
H14: at (2.901, -1.019, 2.329); force (-1.038, -0.581, 1.227)
H15: at (2.737, 0.676, 2.935); force (-0.929, -3.243, 1.561)
H16: at (1.470, -0.406, 0.347); force (-0.950, 2.202, 0.346)
H17: at (1.494, 1.441, 0.951); force (-1.458, -1.838, -0.348)
H18: at (-1.291, -0.254, 2.100); force (-0.516, 1.180, -4.467)
H19: at (-2.469, 1.072, -0.811); force (1.471, 0.536, -1.885)
H20: at (-1.422, 1.648, -2.266); force (0.738, 3.551, -3.822)

C=C[C@@H](N/C=C/COC)C(F)F

Energy above the relaxed shape: 11.371 eV

C1: at (-1.259, -2.652, -0.749); force (-9.483, -3.465, 8.692)
C2: at (-1.966, -1.720, -0.048); force (-0.254, -9.112, 0.168)
C3: at (-1.892, -0.437, -0.287); force (0.205, 11.029, 0.838)
N4: at (-0.899, 0.164, -1.014); force (11.598, 2.359, -3.805)
C5: at (0.650, 0.033, -0.367); force (-22.826, -12.150, 3.003)
C6: at (1.596, 0.626, -0.492); force (11.065, 14.946, -9.663)
C7: at (2.792, 0.320, -0.030); force (5.013, 1.563, 5.258)
O8: at (3.382, 1.345, 0.793); force (-1.722, 3.300, 2.954)
C9: at (2.465, 1.797, 2.025); force (15.885, -8.989, 1.560)
C10: at (-2.974, 0.069, -1.083); force (-6.130, 4.443, -0.663)
F11: at (-4.193, -0.007, -0.390); force (1.426, 0.015, -0.608)
F12: at (-2.874, 1.662, -1.361); force (-0.087, -3.717, 0.927)
H13: at (-0.561, -2.409, -1.268); force (8.099, 2.448, -6.389)
H14: at (-1.515, -3.696, -0.398); force (0.806, 1.127, -1.108)
H15: at (-2.794, -2.001, 0.626); force (0.674, -0.106, -0.358)
H16: at (-1.854, 0.222, 0.628); force (-1.200, -0.990, 0.252)
H17: at (-0.698, 1.025, -1.737); force (-2.404, -2.907, 2.725)
H18: at (0.453, -0.757, 0.380); force (0.800, 0.088, -0.461)
H19: at (1.587, 1.546, -1.317); force (-0.041, -2.000, 1.933)
H20: at (2.710, -0.444, 0.623); force (-0.296, -3.353, 1.984)
H21: at (3.682, 0.219, -0.494); force (1.982, -1.128, -3.444)
H22: at (2.508, 0.722, 2.636); force (-0.101, 2.709, -0.909)
H23: at (1.633, 1.858, 1.844); force (-15.508, 2.031, -4.165)
H24: at (2.917, 2.497, 2.597); force (1.519, 2.274, 1.117)
H25: at (-3.245, -0.237, -2.092); force (0.979, -0.416, 0.162)

COc1ccc(CC#CCC(C)=O)cc1

Energy above the relaxed shape: 0.595 eV

C1: at (2.734, -3.752, -1.380); force (0.007, -0.019, -0.015)
O2: at (1.383, -3.338, -1.383); force (-0.006, 0.023, 0.005)
C3: at (1.152, -1.998, -1.344); force (0.013, -0.013, 0.007)
C4: at (2.146, -1.028, -1.314); force (0.011, -0.026, -0.006)
C5: at (1.785, 0.321, -1.270); force (-0.038, 0.013, 0.010)
C6: at (0.457, 0.715, -1.254); force (0.017, -0.019, -0.005)
C7: at (0.074, 2.178, -1.203); force (0.000, 0.008, -0.014)
C8: at (-0.794, 2.469, -0.061); force (0.053, -0.023, -0.054)
C9: at (-1.510, 2.636, 0.894); force (-0.029, -0.008, 0.054)
C10: at (-2.371, 2.750, 2.067); force (0.247, -0.226, 0.009)
C11: at (-2.701, 1.404, 2.713); force (0.124, -1.429, 0.722)
C12: at (-1.655, 0.262, 2.803); force (3.167, 7.458, -5.905)
O13: at (-3.788, 1.225, 3.209); force (-0.324, 0.331, -0.049)
C14: at (-0.530, -0.276, -1.285); force (-0.002, 0.027, 0.001)
C15: at (-0.192, -1.615, -1.331); force (0.010, -0.012, -0.005)
H16: at (2.715, -4.837, -1.403); force (-0.002, 0.010, 0.002)
H17: at (3.249, -3.416, -0.479); force (-0.004, 0.001, -0.003)
H18: at (3.263, -3.380, -2.260); force (0.001, 0.003, 0.008)
H19: at (3.191, -1.296, -1.320); force (-0.015, 0.005, -0.001)
H20: at (2.565, 1.070, -1.241); force (0.015, 0.012, -0.001)
H21: at (-0.440, 2.461, -2.124); force (0.000, 0.004, 0.008)
H22: at (0.975, 2.789, -1.145); force (-0.006, -0.003, 0.001)
H23: at (-3.313, 3.242, 1.831); force (-0.013, -0.067, 0.016)
H24: at (-1.873, 3.350, 2.834); force (0.000, -0.009, -0.002)
H25: at (-1.917, -0.465, 3.364); force (-1.797, -4.777, 3.727)
H26: at (-1.443, 0.008, 1.710); force (-0.336, -0.219, 1.394)
H27: at (-0.679, 0.794, 3.071); force (-1.089, -1.033, 0.091)
H28: at (-1.573, 0.011, -1.265); force (0.000, -0.005, 0.001)
H29: at (-0.950, -2.385, -1.357); force (-0.006, -0.005, 0.004)

CN(C)[C@H]1CC[C@H](C(=O)O)CC1

Energy above the relaxed shape: 7.990 eV

C1: at (-0.174, -1.727, -2.657); force (-6.520, -5.169, 1.661)
N2: at (0.233, -1.848, -1.294); force (0.346, 0.688, 0.666)
C3: at (1.568, -2.378, -1.203); force (-5.001, -6.770, -0.407)
C4: at (0.216, -0.556, -0.636); force (2.579, -1.759, 1.526)
C5: at (-1.013, 0.086, -0.670); force (-7.339, 2.824, -1.202)
C6: at (-1.009, 1.492, -0.056); force (-12.747, -9.795, 9.272)
C7: at (-0.645, 1.526, 1.525); force (1.707, -8.962, -9.016)
C8: at (-0.550, 2.659, 2.101); force (-1.063, 6.334, 4.825)
O9: at (-0.652, 3.665, 1.507); force (0.316, 4.129, -1.126)
O10: at (-0.484, 2.606, 3.444); force (1.906, -14.868, -4.554)
C11: at (0.670, 0.833, 1.525); force (-1.559, -5.862, 2.362)
C12: at (0.696, -0.604, 0.873); force (-2.226, -1.118, -0.500)
H13: at (-1.335, -1.442, -2.767); force (2.451, -0.464, 0.571)
H14: at (-0.221, -2.789, -3.081); force (0.684, 1.586, 0.154)
H15: at (0.301, -1.061, -3.175); force (3.252, 3.659, -3.386)
H16: at (1.483, -3.433, -1.777); force (0.233, 1.989, 0.907)
H17: at (2.361, -2.005, -1.632); force (4.046, 3.150, -1.981)
H18: at (1.673, -2.777, -0.241); force (0.853, 0.076, 1.560)
H19: at (0.844, 0.101, -1.196); force (1.414, 0.758, -0.324)
H20: at (-1.483, 0.306, -1.761); force (1.393, -0.669, 2.181)
H21: at (-1.928, -0.431, -0.170); force (1.787, 0.146, -0.612)
H22: at (-0.493, 2.058, -0.427); force (9.552, 11.029, -7.669)
H23: at (-2.178, 1.774, -0.072); force (2.759, 0.098, -0.303)
H24: at (-1.226, 0.829, 1.888); force (-3.543, -2.893, 2.710)
H25: at (-0.569, 3.353, 3.694); force (-1.533, 15.373, 5.534)
H26: at (1.048, 0.566, 2.496); force (0.260, 0.835, 0.706)
H27: at (1.275, 1.368, 1.002); force (4.388, 3.443, -2.870)
H28: at (1.723, -1.023, 0.847); force (-0.711, 0.334, 0.689)
H29: at (-0.108, -1.365, 1.448); force (2.318, 1.877, -1.374)